Computed tautomers (isolated molecules, 298.15 K, machine-learned potential, ±2 kJ/mol)

| tautomer A | tautomer B | ΔH (A to B) (kJ/mol) | ΔG (A to B) (kJ/mol) | B at equilibrium (%) |
| --- | --- | --- | --- | --- |
| CC(=O)Oc1nc(CN)c[nH]1 | C=C(O)Oc1nc(CN)c[nH]1 | 93 | 96 | <1 |
| CC(=O)Oc1nc(CN)c[nH]1 | CC(=O)Oc1ncc(CN)[nH]1 | 1 | 1 | 40 |
| CC(=O)Oc1nc(CN)c[nH]1 | C=C(O)Oc1ncc(CN)[nH]1 | 89 | 93 | <1 |